Acidities, calculated (isolated molecules, 298.15 K, ±0.019 eV)

**N#CC(N)(Br)CO**

| ion formed | atom | deprotonation enthalpy (eV) |
| --- | --- | --- |
| N#CC(N)(Br)C[O-] | O | 15.056 |

**ONc1cn[nH]c1**

| ion formed | atom | deprotonation enthalpy (eV) |
| --- | --- | --- |
| ONc1cn[n-]c1 | N | 15.089 |
| O[N-]c1cn[nH]c1 | N | 15.907 |
| [O-]Nc1cn[nH]c1 | O | 15.980 |

**C#CC1CC(=O)N(N)C1**

| ion formed | atom | deprotonation enthalpy (eV) |
| --- | --- | --- |
| C#CC1[CH-]C(=O)N(N)C1 | C | 15.861 |
| C#CC1CC(=O)N([NH-])C1 | N | 16.092 |
| [C-]#CC1CC(=O)N(N)C1 | C | 16.094 |

**CC(=O)OCOCCl**

| ion formed | atom | deprotonation enthalpy (eV) |
| --- | --- | --- |
| [CH2-]C(=O)OCOCCl | C | 15.596 |

**CC(CN)CCS**

| ion formed | atom | deprotonation enthalpy (eV) |
| --- | --- | --- |
| CC(CN)CC[S-] | S | 15.156 |